Computed electron affinities of radicals (gas phase, 298.15 K, machine-learned potential, ±2 kJ/mol):

radical	anion	electron affinity (kJ/mol)
C[CH]C(=O)OCC	C[CH-]C(=O)OCC	142
CCOC(=O)[CH]C1CC1	CCOC(=O)[CH-]C1CC1	142
CCOC(=O)[CH]F	CCOC(=O)[CH-]F	156
CCOC(=O)[CH]C1CCC1	CCOC(=O)[CH-]C1CCC1	161
CCCOC(=O)[CH]S	CCCOC(=O)[CH-]S	162
CCOC(=O)[CH]CO	CCOC(=O)[CH-]CO	188
CCCOC(=O)[CH]c1ccccc1	CCCOC(=O)[CH-]c1ccccc1	193
CCOC(=O)CC[O]	CCOC(=O)CC[O-]	204
CCCOC(=O)C[S]	CCCOC(=O)C[S-]	237
CCOC(=O)[CH]C(N)=O	CCOC(=O)[CH-]C(N)=O	258
CCOC(=O)[CH]C(F)(F)F	CCOC(=O)[CH-]C(F)(F)F	260
CCOC(=O)[CH]C#N	CCOC(=O)[CH-]C#N	270
CCOC(=O)CC(=O)O[O]	CCOC(=O)CC(=O)O[O-]	274
CCOC(=O)[CH]C=O	CCOC(=O)[CH-]C=O	275
CCOC(=O)CC([NH])=O	CCOC(=O)CC([NH-])=O	301
CCOC(=O)[CH]C(=O)OO	CCOC(=O)[CH-]C(=O)OO	306